Conformers, computed (isolated molecules, atoms numbered as in the SMILES, hydrogens last, ±0.4 kJ/mol):

**O=C[C@H]1CC[C@H](C=O)C[C@@H](NO)CC1**

conformer	shape	ΔE (kJ/mol)
1	O1-C2-C3-C4 -123°; C5-C6-C7-O8 -166°; C9-C10-N11-O12 -67°; C10-N11-O12-H27 99°; hydrogen bond O12-H···O8 2.17 Å	0.0
2	O1-C2-C3-C4 4°; C5-C6-C7-O8 -144°; C9-C10-N11-O12 -161°; C10-N11-O12-H27 -130°	9.0
3	O1-C2-C3-C4 -5°; C5-C6-C7-O8 -1°; C9-C10-N11-O12 -71°; C10-N11-O12-H27 131°	11.0
4	O1-C2-C3-C4 -128°; C5-C6-C7-O8 0°; C9-C10-N11-O12 -71°; C10-N11-O12-H27 131°	11.3
5	O1-C2-C3-C4 -3°; C5-C6-C7-O8 -135°; C9-C10-N11-O12 -168°; C10-N11-O12-H27 -129°	12.6

**O=C[C@H]1CC[C@@H](C=O)C[C@H](NO)CC1**

conformer	shape	ΔE (kJ/mol)
1	O1-C2-C3-C4 9°; C5-C6-C7-O8 6°; C9-C10-N11-O12 -180°; C10-N11-O12-H27 -123°	0.0
2	O1-C2-C3-C4 -1°; C5-C6-C7-O8 123°; C9-C10-N11-O12 168°; C10-N11-O12-H27 -58°	0.1
3	O1-C2-C3-C4 -130°; C5-C6-C7-O8 -4°; C9-C10-N11-O12 68°; C10-N11-O12-H27 -126°	2.6
4	O1-C2-C3-C4 -1°; C5-C6-C7-O8 0°; C9-C10-N11-O12 159°; C10-N11-O12-H27 131°	2.6
5	O1-C2-C3-C4 -142°; C5-C6-C7-O8 3°; C9-C10-N11-O12 -56°; C10-N11-O12-H27 -125°	3.7

**O=C[C@H]1CC[C@@H](C=O)C[C@@H](NO)CC1**

conformer	shape	ΔE (kJ/mol)
1	O1-C2-C3-C4 6°; C5-C6-C7-O8 162°; C9-C10-N11-O12 70°; C10-N11-O12-H27 127°	0.0
2	O1-C2-C3-C4 -141°; C5-C6-C7-O8 7°; C9-C10-N11-O12 -166°; C10-N11-O12-H27 127°	2.0
3	O1-C2-C3-C4 -1°; C5-C6-C7-O8 1°; C9-C10-N11-O12 75°; C10-N11-O12-H27 -126°	2.1
4	O1-C2-C3-C4 116°; C5-C6-C7-O8 130°; C9-C10-N11-O12 -160°; C10-N11-O12-H27 -129°	2.3
5	O1-C2-C3-C4 -128°; C5-C6-C7-O8 -121°; C9-C10-N11-O12 75°; C10-N11-O12-H27 -127°	5.5

**O=C(Nc1ncsn1)c1nnc2c(n1)C[C@H]2NC(=O)C1CCCC1**

conformer	shape	ΔE (kJ/mol)
1	O1-C2-N3-C4 0°; C2-N3-C4-N5 -180°; O1-C2-C9-N10 179°; C15-C16-N17-C18 -76°; C16-N17-C18-O19 5°	0.0
2	O1-C2-N3-C4 0°; C2-N3-C4-N5 9°; O1-C2-C9-N10 178°; C15-C16-N17-C18 -73°; C16-N17-C18-O19 5°	4.3
3	O1-C2-N3-C4 0°; C2-N3-C4-N5 178°; O1-C2-C9-N10 180°; C15-C16-N17-C18 -72°; C16-N17-C18-O19 5°	7.2
4	O1-C2-N3-C4 -1°; C2-N3-C4-N5 -7°; O1-C2-C9-N10 -175°; C15-C16-N17-C18 60°; C16-N17-C18-O19 -9°	8.1
5	O1-C2-N3-C4 1°; C2-N3-C4-N5 179°; O1-C2-C9-N10 -2°; C15-C16-N17-C18 -71°; C16-N17-C18-O19 6°	13.3